Computed vibrations (isolated molecules, harmonic)

**CO[C@@H]1CC[C@@H](NC(C)=O)[C@@H](C=O)C1, C10H17NO3**

Frequencies (harmonic, cm-1): 28, 47, 50, 76, 84, 100, 137, 149, 198, 224, 246, 265, 281, 332, 360, 408, 432, 463, 486, 507, 536, 598, 626, 673, 716, 782, 849, 871, 919, 962, 970, 974, 1008, 1015, 1048, 1054, 1060, 1100, 1124, 1140, 1157, 1172, 1184, 1215, 1232, 1247, 1259, 1276, 1287, 1335, 1343, 1344, 1360, 1391, 1398, 1408, 1410, 1414, 1432, 1479, 1480, 1490, 1495, 1503, 1505, 1510, 1519, 1547, 1739, 1769, 2905, 2945, 3000, 3018, 3039, 3042, 3047, 3056, 3062, 3071, 3091, 3097, 3104, 3135, 3140, 3157, 3635
Zero-point energy: 7.274 eV
Entropy at 298.15 K (vibrations below 60 cm^-1 counted as 60): 516.0 J/(mol K)
Rotational constants (GHz): 1.444, 0.363, 0.346

**CO[C@@H]1CC[C@@H](NC(C)=O)[C@H](C=O)C1, C10H17NO3**

Frequencies (harmonic, cm-1): 36, 48, 65, 77, 82, 105, 145, 161, 188, 215, 233, 282, 292, 304, 352, 399, 416, 450, 485, 487, 529, 550, 634, 699, 742, 787, 850, 880, 900, 944, 957, 1003, 1008, 1021, 1050, 1060, 1067, 1121, 1129, 1139, 1163, 1172, 1185, 1186, 1226, 1254, 1279, 1290, 1302, 1313, 1343, 1347, 1354, 1391, 1400, 1405, 1408, 1412, 1430, 1479, 1481, 1490, 1496, 1503, 1504, 1512, 1519, 1553, 1737, 1768, 2923, 2967, 3003, 3028, 3032, 3040, 3055, 3057, 3058, 3064, 3089, 3093, 3112, 3135, 3140, 3158, 3647
Zero-point energy: 7.278 eV
Entropy at 298.15 K (vibrations below 60 cm^-1 counted as 60): 516.3 J/(mol K)
Rotational constants (GHz): 1.213, 0.401, 0.340

**CO[C@@H]1CC[C@H](NC(C)=O)[C@@H](C=O)C1, C10H17NO3**

Frequencies (harmonic, cm-1): 35, 44, 52, 66, 76, 87, 111, 144, 211, 249, 273, 286, 292, 333, 341, 393, 417, 466, 471, 503, 539, 551, 621, 654, 704, 813, 847, 878, 928, 946, 961, 971, 1008, 1021, 1060, 1068, 1089, 1102, 1130, 1138, 1159, 1168, 1185, 1198, 1215, 1242, 1259, 1269, 1293, 1321, 1344, 1370, 1383, 1388, 1391, 1400, 1403, 1411, 1423, 1477, 1480, 1482, 1491, 1495, 1496, 1509, 1520, 1545, 1743, 1772, 2937, 2989, 3000, 3030, 3033, 3041, 3057, 3059, 3060, 3075, 3090, 3093, 3096, 3138, 3139, 3152, 3633
Zero-point energy: 7.274 eV
Entropy at 298.15 K (vibrations below 60 cm^-1 counted as 60): 519.4 J/(mol K)
Rotational constants (GHz): 1.284, 0.403, 0.357

**CO[C@@H]1CC[C@H](NC(C)=O)[C@H](C=O)C1, C10H17NO3**

Frequencies (harmonic, cm-1): 30, 61, 63, 89, 95, 104, 138, 177, 209, 225, 257, 280, 313, 363, 378, 398, 417, 472, 520, 556, 579, 624, 668, 676, 716, 812, 841, 862, 878, 941, 956, 982, 1000, 1013, 1032, 1060, 1064, 1097, 1105, 1126, 1146, 1171, 1184, 1206, 1213, 1232, 1260, 1274, 1283, 1343, 1354, 1364, 1378, 1385, 1388, 1394, 1405, 1417, 1432, 1477, 1480, 1482, 1492, 1495, 1498, 1506, 1522, 1545, 1738, 1766, 2951, 2991, 3004, 3006, 3038, 3048, 3051, 3056, 3066, 3069, 3091, 3098, 3103, 3135, 3141, 3154, 3621
Zero-point energy: 7.292 eV
Entropy at 298.15 K (vibrations below 60 cm^-1 counted as 60): 506.8 J/(mol K)
Rotational constants (GHz): 1.279, 0.424, 0.385

**CO[C@@H]1CC[C@H](O)C[C@@H]1NC(C)=O, C9H17NO3**

Frequencies (harmonic, cm-1): 42, 55, 56, 80, 91, 108, 182, 202, 236, 249, 271, 298, 311, 335, 373, 445, 457, 496, 500, 517, 590, 622, 650, 706, 808, 860, 893, 938, 960, 979, 988, 1012, 1057, 1062, 1089, 1098, 1118, 1132, 1146, 1167, 1183, 1187, 1218, 1241, 1260, 1269, 1294, 1309, 1338, 1354, 1372, 1387, 1395, 1398, 1407, 1417, 1449, 1479, 1479, 1486, 1490, 1495, 1506, 1508, 1522, 1544, 1738, 2975, 2990, 3004, 3038, 3041, 3052, 3056, 3069, 3074, 3093, 3098, 3105, 3136, 3138, 3155, 3641, 3837
Zero-point energy: 7.154 eV
Entropy at 298.15 K (vibrations below 60 cm^-1 counted as 60): 499.0 J/(mol K)
Rotational constants (GHz): 1.002, 0.559, 0.407

**CO[C@@H]1CC[C@@H](S(C)(=O)=O)[C@@H]([N+](=O)[O-])C1, C8H15NO5S**

Frequencies (harmonic, cm-1): 43, 56, 74, 87, 104, 136, 158, 198, 208, 230, 264, 266, 312, 325, 329, 354, 402, 439, 441, 498, 516, 531, 587, 645, 691, 736, 771, 779, 826, 847, 899, 941, 955, 968, 976, 987, 1038, 1056, 1091, 1101, 1143, 1154, 1174, 1184, 1187, 1210, 1243, 1266, 1297, 1322, 1325, 1358, 1359, 1365, 1372, 1380, 1392, 1396, 1408, 1412, 1453, 1474, 1478, 1487, 1491, 1495, 1510, 1520, 1604, 3005, 3010, 3056, 3062, 3064, 3070, 3084, 3090, 3095, 3110, 3123, 3141, 3154, 3167, 3187
Zero-point energy: 6.679 eV
Entropy at 298.15 K (vibrations below 60 cm^-1 counted as 60): 513.6 J/(mol K)
Rotational constants (GHz): 0.802, 0.462, 0.353